# Computed tautomers (gas phase, 298.15 K, from a machine-learned potential, ±3 kJ/mol)

| tautomer A | tautomer B | ΔH (A to B) (kJ/mol) | ΔG (A to B) (kJ/mol) |
| --- | --- | --- | --- |
| CC(=O)Nc1cncc(C(NO)c2ccnnc2)c1 | C=C(O)Nc1cncc(C(NO)c2ccnnc2)c1 | 98.7 | 100.7 |
| CC(=O)Nc1cncc(C(NO)c2ccnnc2)c1 | CC(O)=Nc1cncc(C(NO)c2ccnnc2)c1 | 43.3 | 45.7 |
| C#Cc1cccc(C=CCC(N)=O)c1 | C#Cc1cccc(C=CCC(=N)O)c1 | 47.1 | 48.9 |
| C#Cc1cccc(C=CCC(N)=O)c1 | C#Cc1cccc(C=CC=C(N)O)c1 | 72.8 | 73.9 |
| CC(=O)ON1CCOCC1 | C=C(O)ON1CCOCC1 | 92.5 | 96.4 |
| O=C(C=CCCO)Cc1ccncc1 | O=C(C=CCCO)C=C1C=CNC=C1 | 40.0 | 44.9 |
| O=C(C=CCCO)Cc1ccncc1 | OCC=CC=C(O)Cc1ccncc1 | 34.6 | 32.9 |
| O=C(C=CCCO)Cc1ccncc1 | OCC=CC=C(O)C=C1C=CNC=C1 | 93.4 | 91.6 |
| O=C(C=CCCO)Cc1ccncc1 | O=C(C=C1C=CNC=C1)CC=CCO | 48.3 | 52.1 |
| CCCNC(=O)C(N)C1CCC1 | CCCNC(O)C(N)=C1CCC1 | 109.0 | 106.5 |
| CCCNC(=O)C(N)C1CCC1 | CCCNC(O)=C(N)C1CCC1 | 108.8 | 105.8 |
| CCCNC(=O)C(N)C1CCC1 | CCCN=C(O)C(N)C1CCC1 | 52.0 | 53.0 |
| CCCNC(=O)C(N)C1CCC1 | CCCNC(O)C(=N)C1CCC1 | 85.5 | 85.4 |
| CC(C)(CC(F)F)c1nc[nH]c1C#N | CC(C)(CC(F)F)c1[nH]cnc1C#N | -1.3 | -1.0 |
| C#Cc1ccnc(NC(C)=O)c1 | C#Cc1ccnc(N=C(C)O)c1 | 25.2 | 29.2 |
| C#Cc1ccnc(NC(C)=O)c1 | C#Cc1cc[nH]c(=NC(=C)O)c1 | 143.5 | 147.1 |
| C#Cc1ccnc(NC(C)=O)c1 | C#Cc1cc[nH]c(=NC(C)=O)c1 | 35.0 | 37.3 |
| C#Cc1ccnc(NC(C)=O)c1 | C#Cc1ccnc(NC(=C)O)c1 | 89.6 | 93.5 |
| C=C(C)C1CCC(=O)N1 | C=C(C)C1CCC(O)=N1 | 49.7 | 49.6 |
| C=C(C)C1CCC(=O)N1 | C=C(C)C1CC=C(O)N1 | 112.4 | 111.2 |
| CN(C)CNC(=O)OC[N+](=O)[O-] | CN(C)CN=C(O)OC=[N+]([O-])O | 141.7 | 143.0 |
| CN(C)CNC(=O)OC[N+](=O)[O-] | CN(C)CN=C(O)OC[N+](=O)[O-] | 61.8 | 65.4 |
| CN(C)CNC(=O)OC[N+](=O)[O-] | CN(C)CNC(=O)OC=[N+]([O-])O | 74.2 | 70.4 |
| CC(=O)OCNC(=O)OCS(C)(=O)=O | CC(=O)OCN=C(O)OCS(C)(=O)=O | 77.5 | 82.5 |
| CC(=O)OCNC(=O)OCS(C)(=O)=O | C=C(O)OCNC(=O)OCS(C)(=O)=O | 112.9 | 119.6 |
| CC(=O)OCNC(=O)OCS(C)(=O)=O | C=C(O)OCN=C(O)OCS(C)(=O)=O | 195.8 | 199.6 |
| NC(=O)c1cc2cccc(C(F)(F)F)c2[nH]1 | N=C(O)C1C=c2cccc(C(F)(F)F)c2=N1 | 191.0 | 193.6 |
| NC(=O)c1cc2cccc(C(F)(F)F)c2[nH]1 | NC(=O)C1C=c2cccc(C(F)(F)F)c2=N1 | 131.2 | 133.0 |
| NC(=O)c1cc2cccc(C(F)(F)F)c2[nH]1 | N=C(O)c1cc2cccc(C(F)(F)F)c2[nH]1 | 55.3 | 59.3 |
| NC(=O)c1cc2cccc(C(F)(F)F)c2[nH]1 | NC(O)=C1C=c2cccc(C(F)(F)F)c2=N1 | 102.5 | 106.3 |
| Nc1ccc(C(=O)Nc2ccncc2)c(N)c1F | N=C1C=CC(C(O)=Nc2ccncc2)C(=N)C1F | 185.7 | 185.8 |
| Nc1ccc(C(=O)Nc2ccncc2)c(N)c1F | N=C1C(C(=O)N=c2cc[nH]cc2)=CC=C(N)C1F | 188.0 | 185.5 |
| Nc1ccc(C(=O)Nc2ccncc2)c(N)c1F | N=C1C(F)=C(N)C=CC1C(=O)Nc1ccncc1 | 107.3 | 106.6 |
| Nc1ccc(C(=O)Nc2ccncc2)c(N)c1F | N=C1C=CC(C(O)=Nc2ccncc2)=C(N)C1F | 143.9 | 143.8 |